Deprotonation enthalpies, computed (gas phase, 298.15 K, ±2 kJ/mol)

O=C(O)CC=COCC(F)(F)F:

ion formed	atom	deprotonation enthalpy (kJ/mol)
O=C([O-])CC=COCC(F)(F)F	O	1415
O=C(O)[CH-]C=COCC(F)(F)F	C	1459

O=C(O)CC=COCc1ccc(C(F)(F)F)cc1:

ion formed	atom	deprotonation enthalpy (kJ/mol)
O=C([O-])CC=COCc1ccc(C(F)(F)F)cc1	O	1411
O=C(O)[CH-]C=COCc1ccc(C(F)(F)F)cc1	C	1461

O=C(O)COC=CC1CO1:

ion formed	atom	deprotonation enthalpy (kJ/mol)
O=C([O-])COC=CC1CO1	O	1398
O=C(O)[CH-]OC=CC1CO1	C	1519